Enthalpies of isomers (computed, isolated molecules, 298.15 K)

C9H8BrN (±2 kJ/mol):

isomer: enthalpy above the lowest of these (kJ/mol)
- Nc1ccc([C@@H]2C=C2Br)cc1: 236.9
- C#CC[C@@H](Br)c1ccncc1: 173.1
- C#Cc1cccc(NCBr)c1: 150.2
- Br/N=C/C=C/c1ccccc1: 130.2
- N#Cc1ccc(CCBr)cc1: 0.0

C2H5N5O3S (±2 kJ/mol):

- NNCS(=O)(=O)c1nnno1: 219.8
- NNc1nnc(S(N)(=O)=O)o1: 26.7
- NS(=O)(=O)COc1nn[nH]n1: 0.0

C3H6O5S (±1.7 kJ/mol):

- CS(=O)(=O)[C@@H]1OCOO1: 441.0
- COS(=O)(=O)OCC=O: 173.1
- CC(=O)COS(=O)(=O)O: 81.4
- CS(=O)(=O)COC(=O)O: 71.9
- O=C(O)CCS(=O)(=O)O: 0.0

C7H8O2 (±0.8 kJ/mol):

- CO/C=C\c1ccco1: 3.5
- CO/C=C/c1ccco1: 0.0

C8H11ClO2 (±0.9 kJ/mol):

- CC(=O)C/C=C\C(=O)CCCl: 1.7
- CC(=O)C/C=C/C(=O)CCCl: 0.0

C6H13NO2 (±0.8 kJ/mol):

- CO[C@@H](CN)C[C@H]1CO1: 3.0
- CO[C@@H](CN)C[C@@H]1CO1: 0.0